Vibrations of COCC=C=COc1ccccc1, C11H12O2 (computed, gas phase, harmonic):

Harmonic vibrations (cm^-1): 31, 49, 58, 86, 104, 149, 185, 211, 271, 303, 373, 417, 420, 467, 500, 520, 536, 622, 690, 708, 780, 786, 819, 845, 887, 928, 947, 968, 983, 1002, 1019, 1041, 1051, 1085, 1090, 1150, 1165, 1171, 1182, 1184, 1218, 1251, 1303, 1317, 1340, 1345, 1388, 1453, 1477, 1488, 1496, 1499, 1514, 1529, 1640, 1644, 2025, 3002, 3012, 3072, 3094, 3132, 3141, 3185, 3193, 3203, 3209, 3214, 3218
Zero-point energy: 127.8 kcal/mol
Entropy at 298.15 K (vibrations below 60 cm^-1 counted as 60): 468.7 J/(mol K)
Rotational constants (GHz): 1.040, 0.665, 0.490